**Geometry, calculated (isolated molecules, Å, at the energy minimum)**

**O=C1[C@@H]([N+](=O)[O-])CC[C@H]1c1ccccc1, C11H11NO3**

Rotational constants (GHz): 1.401, 0.370, 0.345

26
O=C1[C@@H]([N+](=O)[O-])CC[C@H]1c1ccccc1 C11H11NO3
C -0.7385 -0.5590 -1.3930
C -1.0016 0.4281 2.8792
C 0.1241 -0.5866 0.9987
H 0.9827 -1.5282 -0.7051
H -0.7207 -0.5331 4.7799
H 1.6847 -0.1702 -2.9588
C -0.4839 -0.5483 3.7257
C 0.6340 -1.5626 1.8500
H 0.7368 -2.3086 3.8588
O -1.2590 2.1145 -1.5785
C -0.6999 0.4103 1.5239
C 1.3380 0.5756 -0.9543
C 0.4706 -0.5889 -0.4619
H -0.6253 -0.2553 -3.5704
C 1.1007 0.6101 -2.4695
H -1.6445 1.2017 3.2746
N -1.2063 1.5032 -2.6398
O -1.7498 1.8392 -3.6753
H -1.1120 1.1674 0.8685
H 1.3632 1.5600 -2.9300
H 0.9948 1.5017 -0.4968
H 2.3873 0.4382 -0.7048
C 0.3341 -1.5446 3.2089
O -1.8028 -1.0850 -1.2269
H 1.2683 -2.3427 1.4488
C -0.3753 0.2632 -2.6518

**CC(=O)Nc1cnnnc1B(O)O, C5H7BN4O3**

Rotational constants (GHz): 1.086, 0.656, 0.410

20
CC(=O)Nc1cnnnc1B(O)O C5H7BN4O3
C 0.0776 -0.4312 0.7324
C 0.0109 -1.5060 1.6220
H 1.5254 2.8886 2.1154
O 1.3317 3.1656 1.2094
B 0.8053 2.1281 0.5333
N -0.3311 -0.4597 -0.5893
H -0.3747 -1.6905 -3.3192
H -2.1027 -1.7378 -2.9860
N 1.0119 0.7906 2.5459
H 0.6024 3.1360 -1.1187
C -0.8799 -1.5291 -1.2681
H -0.2099 0.4048 -1.0962
N 0.9288 -0.2571 3.3375
O -1.0897 -2.6054 -0.7532
N 0.4313 -1.3951 2.8811
C 0.6058 0.7465 1.2655
H -0.3811 -2.4650 1.3304
O 0.4390 2.2534 -0.7774
H -1.2306 -0.1871 -2.9445
C -1.1702 -1.2495 -2.7202